**Conformers of C#CCc1nc(C(=O)NC(=O)Nc2ccccc2)n[nH]1, computed (gas phase, atoms numbered as in the SMILES, hydrogens last, ±0.4 kJ/mol)**

| conformer | shape | ΔE (kJ/mol) |
| --- | --- | --- |
| 1 | C2-C3-C4-N5 -179°; N5-C6-C7-O8 180°; C6-C7-N9-C10 180°; C7-N9-C10-O11 180°; N9-C10-N12-C13 180°; hydrogen bond N12-H···O8 1.86 Å | 0.0 |
| 2 | C2-C3-C4-N5 177°; N5-C6-C7-O8 0°; C6-C7-N9-C10 180°; C7-N9-C10-O11 180°; N9-C10-N12-C13 -180°; hydrogen bond N12-H···O8 1.86 Å | 3.3 |